**Conformers (computed, isolated molecules, atoms numbered as in the SMILES, hydrogens last, machine-learned potential, ±0.1 kcal/mol)**

N/C=C/C=C\CC(=O)O

conformer	shape	energy above the lowest (kcal/mol)
1	H10-N1-C2-C3 -19°; C2-C3-C4-C5 178°; C4-C5-C6-C7 80°; C5-C6-C7-O8 -103°; C6-C7-O9-H18 -177°	0.00
2	H10-N1-C2-C3 18°; C2-C3-C4-C5 179°; C4-C5-C6-C7 -166°; C5-C6-C7-O8 -7°; C6-C7-O9-H18 179°	0.35
3	H10-N1-C2-C3 156°; C2-C3-C4-C5 180°; C4-C5-C6-C7 -84°; C5-C6-C7-O8 -167°; C6-C7-O9-H18 -3°	2.00

N/C=C\C=C/CC(=O)O

conformer	shape	energy above the lowest (kcal/mol)
1	H10-N1-C2-C3 20°; C2-C3-C4-C5 51°; C4-C5-C6-C7 -116°; C5-C6-C7-O8 16°; C6-C7-O9-H18 -178°; hydrogen bond N1-H···O8 2.28 Å	0.00
2	H10-N1-C2-C3 157°; C2-C3-C4-C5 -177°; C4-C5-C6-C7 177°; C5-C6-C7-O8 -2°; C6-C7-O9-H18 180°	1.35
3	H10-N1-C2-C3 -21°; C2-C3-C4-C5 -177°; C4-C5-C6-C7 -99°; C5-C6-C7-O8 113°; C6-C7-O9-H18 178°	1.76

N/C=C/C=C/OC(F)(F)F

conformer	shape	energy above the lowest (kcal/mol)
1	H11-N1-C2-C3 151°; C2-C3-C4-C5 -180°; C4-C5-O6-C7 -180°; C5-O6-C7-F8 -179°	0.00
2	H11-N1-C2-C3 19°; C2-C3-C4-C5 180°; C4-C5-O6-C7 1°; C5-O6-C7-F8 179°	1.35
3	H11-N1-C2-C3 14°; C2-C3-C4-C5 -37°; C4-C5-O6-C7 154°; C5-O6-C7-F8 -59°	2.23
4	H11-N1-C2-C3 146°; C2-C3-C4-C5 -41°; C4-C5-O6-C7 -5°; C5-O6-C7-F8 -178°	3.72

N/C=C/C=C\OC(F)(F)F

conformer	shape	energy above the lowest (kcal/mol)
1	H11-N1-C2-C3 18°; C2-C3-C4-C5 -180°; C4-C5-O6-C7 177°; C5-O6-C7-F8 -60°	0.00
2	H11-N1-C2-C3 -18°; C2-C3-C4-C5 -180°; C4-C5-O6-C7 -150°; C5-O6-C7-F8 -60°	0.04
3	H11-N1-C2-C3 18°; C2-C3-C4-C5 -4°; C4-C5-O6-C7 -163°; C5-O6-C7-F8 -59°	2.27

N/C=C\C=C/OC(F)(F)F

conformer	shape	energy above the lowest (kcal/mol)
1	H11-N1-C2-C3 -23°; C2-C3-C4-C5 177°; C4-C5-O6-C7 179°; C5-O6-C7-F8 -60°	0.00
2	H11-N1-C2-C3 28°; C2-C3-C4-C5 -37°; C4-C5-O6-C7 -156°; C5-O6-C7-F8 61°	1.15
3	H11-N1-C2-C3 154°; C2-C3-C4-C5 45°; C4-C5-O6-C7 -152°; C5-O6-C7-F8 -57°	1.88
4	H11-N1-C2-C3 13°; C2-C3-C4-C5 43°; C4-C5-O6-C7 179°; C5-O6-C7-F8 62°	2.01
5	H11-N1-C2-C3 27°; C2-C3-C4-C5 -171°; C4-C5-O6-C7 4°; C5-O6-C7-F8 -66°	5.19

N/C=C\C=C\OC(F)(F)F

conformer	shape	energy above the lowest (kcal/mol)
1	H11-N1-C2-C3 23°; C2-C3-C4-C5 -178°; C4-C5-O6-C7 180°; C5-O6-C7-F8 -60°	0.00
2	H11-N1-C2-C3 -24°; C2-C3-C4-C5 -30°; C4-C5-O6-C7 -178°; C5-O6-C7-F8 -61°	0.89
3	H11-N1-C2-C3 -156°; C2-C3-C4-C5 177°; C4-C5-O6-C7 -1°; C5-O6-C7-F8 61°	1.27
4	H11-N1-C2-C3 153°; C2-C3-C4-C5 36°; C4-C5-O6-C7 5°; C5-O6-C7-F8 -63°	2.59
5	H11-N1-C2-C3 17°; C2-C3-C4-C5 -53°; C4-C5-O6-C7 -173°; C5-O6-C7-F8 -61°	2.80